Vibrations, computed (isolated molecules, harmonic):

CO/C(Cc1ccco1)=N/CC(C)=O, C10H13NO3:

Frequencies (harmonic, cm-1): 43, 54, 67, 80, 86, 100, 158, 177, 207, 236, 248, 311, 323, 366, 427, 471, 505, 523, 580, 609, 645, 690, 750, 780, 793, 821, 849, 882, 884, 900, 922, 951, 1003, 1032, 1054, 1086, 1105, 1122, 1169, 1185, 1189, 1228, 1242, 1250, 1261, 1284, 1305, 1336, 1370, 1393, 1423, 1462, 1466, 1474, 1479, 1490, 1491, 1507, 1549, 1643, 1726, 1771, 3033, 3045, 3058, 3077, 3081, 3117, 3132, 3137, 3165, 3172, 3258, 3270, 3293
Zero-point energy: 576 kJ/mol
Entropy at 298.15 K (vibrations below 60 cm^-1 counted as 60): 498.0 J/(mol K)
Rotational constants (GHz): 0.842, 0.650, 0.458

CO/C(Cc1ccco1)=N/CCC(=O)O, C10H13NO4:

Frequencies (harmonic, cm-1): 28, 35, 40, 45, 66, 83, 150, 172, 190, 229, 246, 275, 299, 385, 410, 466, 527, 532, 570, 610, 628, 635, 658, 679, 743, 781, 808, 826, 852, 877, 897, 908, 940, 965, 1004, 1028, 1056, 1087, 1104, 1120, 1172, 1174, 1185, 1188, 1226, 1241, 1243, 1275, 1278, 1319, 1324, 1353, 1397, 1423, 1427, 1461, 1473, 1479, 1490, 1508, 1518, 1551, 1644, 1738, 1811, 3050, 3054, 3057, 3088, 3094, 3120, 3132, 3144, 3166, 3259, 3269, 3292, 3769
Zero-point energy: 594 kJ/mol
Entropy at 298.15 K (vibrations below 60 cm^-1 counted as 60): 515.7 J/(mol K)
Rotational constants (GHz): 0.979, 0.343, 0.298

CO/C(Cc1ccco1)=N/COC(C)=O, C10H13NO4:

Frequencies (harmonic, cm-1): 31, 40, 44, 61, 67, 84, 90, 167, 177, 198, 231, 250, 296, 310, 398, 416, 471, 520, 573, 608, 610, 641, 668, 698, 744, 795, 819, 861, 870, 880, 899, 917, 960, 1004, 1028, 1052, 1065, 1072, 1103, 1126, 1137, 1170, 1185, 1188, 1233, 1243, 1273, 1280, 1316, 1327, 1364, 1405, 1423, 1437, 1476, 1482, 1483, 1488, 1491, 1508, 1526, 1552, 1645, 1729, 1792, 3060, 3066, 3084, 3088, 3140, 3143, 3144, 3146, 3171, 3181, 3259, 3270, 3293
Zero-point energy: 592 kJ/mol
Entropy at 298.15 K (vibrations below 60 cm^-1 counted as 60): 525.0 J/(mol K)
Rotational constants (GHz): 0.954, 0.359, 0.300

CO/C(Cc1ccco1)=N\COC(C)=O, C10H13NO4:

Frequencies (harmonic, cm-1): 28, 47, 55, 62, 66, 91, 100, 109, 175, 205, 230, 238, 306, 314, 354, 371, 458, 509, 593, 612, 613, 638, 645, 703, 747, 784, 837, 852, 862, 898, 901, 950, 961, 1008, 1036, 1072, 1078, 1081, 1102, 1110, 1138, 1155, 1174, 1179, 1216, 1244, 1271, 1275, 1306, 1316, 1361, 1404, 1431, 1431, 1481, 1483, 1485, 1488, 1496, 1514, 1515, 1545, 1637, 1747, 1795, 3045, 3066, 3070, 3074, 3121, 3126, 3130, 3143, 3164, 3181, 3241, 3265, 3292
Zero-point energy: 591 kJ/mol
Entropy at 298.15 K (vibrations below 60 cm^-1 counted as 60): 528.4 J/(mol K)
Rotational constants (GHz): 0.924, 0.375, 0.299

CO/C(Cc1ccco1)=N/CSC, C9H13NO2S:

Frequencies (harmonic, cm-1): 28, 41, 46, 70, 79, 113, 162, 169, 193, 221, 245, 272, 306, 377, 413, 495, 578, 609, 637, 676, 712, 745, 759, 788, 812, 850, 878, 897, 906, 920, 958, 979, 1027, 1030, 1055, 1100, 1107, 1168, 1184, 1187, 1226, 1242, 1251, 1279, 1301, 1330, 1355, 1357, 1424, 1470, 1474, 1480, 1490, 1493, 1508, 1510, 1550, 1645, 1722, 3047, 3055, 3057, 3081, 3109, 3136, 3137, 3138, 3152, 3169, 3260, 3271, 3295
Zero-point energy: 555 kJ/mol
Entropy at 298.15 K (vibrations below 60 cm^-1 counted as 60): 500.5 J/(mol K)
Rotational constants (GHz): 1.086, 0.422, 0.339

CO/C(Cc1ccco1)=N/Cc1ccccc1, C14H15NO2:

Frequencies (harmonic, cm-1): 16, 37, 50, 65, 70, 86, 176, 182, 204, 229, 249, 289, 318, 344, 403, 408, 461, 476, 573, 599, 607, 626, 640, 689, 705, 736, 744, 784, 813, 813, 857, 859, 874, 899, 910, 921, 951, 986, 1002, 1018, 1030, 1031, 1049, 1058, 1093, 1105, 1122, 1170, 1173, 1184, 1191, 1196, 1217, 1231, 1243, 1266, 1282, 1302, 1313, 1349, 1369, 1381, 1424, 1469, 1480, 1485, 1490, 1506, 1508, 1532, 1550, 1634, 1644, 1654, 1730, 3004, 3056, 3058, 3071, 3123, 3134, 3161, 3169, 3178, 3188, 3201, 3208, 3254, 3267, 3293
Zero-point energy: 691 kJ/mol
Entropy at 298.15 K (vibrations below 60 cm^-1 counted as 60): 520.7 J/(mol K)
Rotational constants (GHz): 0.685, 0.409, 0.326